# Calculated tautomeric equilibria (isolated molecules, 298.15 K, ±0.4 kcal/mol)

tautomer A: tautomer B | ΔH (A to B) (kcal/mol) | ΔG (A to B) (kcal/mol)
CCC=CC(=CO)C1CO1: CCC=CC(C=O)C1CO1 | 1.4 | 0.3
CCC=CC=CO: CCC=CCC=O | -3.8 | -4.4
CN(C)C=CC(=CO)CO: CN(C)C=CC(C=O)CO | -5.2 | -5.3
CN(C)C=CC(Cl)=CO: CN(C)C=CC(Cl)C=O | -1.7 | -2.6